Calculated positions (Å), molecules relaxed and distorted. Atoms in the order of the SMILES, hydrogens last

CC(=O)O/C=C/C=C/C=C/CF:

Relaxed:
atom	x (Å)	y (Å)	z (Å)
C1	0.50	2.84	-4.76
C2	0.59	1.53	-4.03
O3	0.90	0.47	-4.51
O4	0.27	1.70	-2.72
C5	0.29	0.59	-1.92
C6	-0.01	0.70	-0.62
C7	0.00	-0.43	0.28
C8	-0.28	-0.34	1.59
C9	-0.27	-1.48	2.48
C10	-0.52	-1.41	3.80
C11	-0.46	-2.59	4.70
F12	-1.69	-2.77	5.33
H13	1.17	3.56	-4.30
H14	0.76	2.69	-5.80
H15	-0.51	3.23	-4.67
H16	0.57	-0.33	-2.41
H17	-0.27	1.68	-0.22
H18	0.26	-1.39	-0.14
H19	-0.54	0.62	2.02
H20	-0.03	-2.45	2.04
H21	-0.77	-0.46	4.25
H22	-0.24	-3.50	4.14
H23	0.28	-2.46	5.49

6.84 eV higher:
atom	x (Å)	y (Å)	z (Å)
C1	0.42	2.93	-4.82
C2	0.59	1.58	-3.86
O3	0.98	0.52	-4.51
O4	0.22	1.89	-2.74
C5	0.34	0.67	-1.85
C6	-0.16	0.66	-0.50
C7	-0.08	-0.47	0.31
C8	-0.46	-0.31	1.52
C9	-0.32	-1.58	2.44
C10	-0.53	-1.39	3.61
C11	-0.53	-2.48	4.67
F12	-1.75	-2.96	5.39
H13	1.07	3.53	-4.34
H14	0.78	2.95	-6.01
H15	-0.58	3.44	-4.83
H16	0.57	-0.24	-2.40
H17	-0.10	1.82	-0.33
H18	0.21	-1.34	-0.18
H19	-0.59	0.67	1.94
H20	-0.12	-2.50	1.97
H21	-0.67	-0.62	4.42
H22	0.00	-3.58	4.06
H23	0.32	-2.51	5.39

S/N=C/C=C\c1ccncc1:

1.09 eV higher:
atom	x (Å)	y (Å)	z (Å)
S1	-2.68	-3.35	0.87
N2	-1.08	-3.20	0.34
C3	-0.66	-2.00	0.11
C4	0.69	-1.82	-0.39
C5	1.29	-0.64	-0.60
C6	0.69	0.73	-0.13
C7	0.97	1.76	-1.16
C8	0.47	3.01	-0.84
N9	-0.20	3.29	0.28
C10	-0.36	2.28	1.14
C11	0.09	0.98	0.91
H12	-2.65	-4.68	0.97
H13	-1.30	-1.13	0.25
H14	1.20	-2.73	-0.65
H15	2.27	-0.65	-1.07
H16	1.50	1.60	-2.09
H17	0.61	3.84	-1.53
H18	-0.89	2.51	2.05
H19	-0.05	0.22	1.67

Relaxed:
atom	x (Å)	y (Å)	z (Å)
S1	-2.68	-3.35	0.87
N2	-1.08	-3.20	0.34
C3	-0.66	-2.00	0.11
C4	0.69	-1.82	-0.39
C5	1.29	-0.64	-0.60
C6	0.77	0.70	-0.27
C7	0.97	1.76	-1.16
C8	0.47	3.01	-0.84
N9	-0.20	3.29	0.28
C10	-0.36	2.28	1.14
C11	0.09	0.98	0.91
H12	-2.65	-4.68	0.97
H13	-1.30	-1.13	0.25
H14	1.20	-2.73	-0.65
H15	2.27	-0.65	-1.07
H16	1.50	1.60	-2.09
H17	0.61	3.84	-1.53
H18	-0.89	2.51	2.05
H19	-0.05	0.22	1.67

CC#CCF:

0.67 eV higher:
atom	x (Å)	y (Å)	z (Å)
C1	-1.19	-1.61	0.54
C2	-0.37	-0.47	0.13
C3	0.32	0.46	-0.19
C4	1.14	1.60	-0.58
F5	1.97	1.85	0.28
H6	-0.74	-2.11	1.39
H7	-2.19	-1.29	0.82
H8	-1.28	-2.33	-0.28
H9	1.68	1.38	-1.50
H10	0.53	2.49	-0.73

Relaxed:
atom	x (Å)	y (Å)	z (Å)
C1	-1.19	-1.61	0.54
C2	-0.37	-0.47	0.13
C3	0.32	0.46	-0.19
C4	1.14	1.60	-0.58
F5	2.08	1.89	0.40
H6	-0.74	-2.11	1.39
H7	-2.19	-1.29	0.82
H8	-1.28	-2.33	-0.28
H9	1.68	1.38	-1.50
H10	0.53	2.49	-0.73

C=CCS/C=C/C1CC1:

8.95 eV higher:
atom	x (Å)	y (Å)	z (Å)
C1	0.90	3.09	0.88
C2	-0.41	2.74	0.94
C3	-1.09	2.02	1.94
S4	-2.06	0.50	0.84
C5	-0.88	-0.20	0.30
C6	-0.61	-1.46	0.29
C7	0.28	-2.20	-0.37
C8	1.38	-1.81	-1.51
C9	0.29	-2.70	-1.98
H10	1.46	3.66	-0.05
H11	1.60	2.43	1.39
H12	-1.07	3.40	0.14
H13	-1.98	2.57	2.44
H14	-0.51	1.52	2.34
H15	0.25	0.56	-0.09
H16	-1.66	-2.21	0.24
H17	0.73	-3.28	0.01
H18	1.36	-0.77	-1.51
H19	2.27	-2.06	-1.32
H20	-0.32	-2.14	-2.55
H21	0.64	-3.49	-2.48

Relaxed:
atom	x (Å)	y (Å)	z (Å)
C1	0.82	2.98	0.81
C2	-0.51	2.85	0.82
C3	-1.24	1.96	1.76
S4	-2.10	0.60	0.90
C5	-0.71	-0.27	0.27
C6	-0.70	-1.60	0.14
C7	0.38	-2.37	-0.51
C8	1.42	-1.72	-1.37
C9	0.35	-2.56	-2.02
H10	1.31	3.63	0.11
H11	1.44	2.45	1.52
H12	-1.11	3.38	0.09
H13	-2.04	2.50	2.27
H14	-0.58	1.54	2.51
H15	0.12	0.34	-0.06
H16	-1.55	-2.17	0.51
H17	0.70	-3.24	0.04
H18	1.37	-0.65	-1.51
H19	2.42	-2.12	-1.32
H20	-0.42	-2.04	-2.55
H21	0.63	-3.52	-2.41

C=COC(=O)C[C@H]1CO1:

Relaxed:
atom	x (Å)	y (Å)	z (Å)
C1	-3.46	-1.25	0.98
C2	-2.57	-0.52	0.30
O3	-1.22	-0.79	0.45
C4	-0.36	-0.03	-0.28
O5	-0.70	0.83	-1.05
C6	1.05	-0.43	0.01
C7	2.04	0.36	-0.79
C8	2.63	1.58	-0.26
O9	3.37	0.35	-0.29
H10	-4.51	-1.04	0.86
H11	-3.14	-2.05	1.63
H12	-2.81	0.28	-0.37
H13	1.16	-1.50	-0.19
H14	1.24	-0.30	1.08
H15	1.97	0.26	-1.87
H16	2.34	1.92	0.73
H17	2.98	2.34	-0.94

1.25 eV higher:
atom	x (Å)	y (Å)	z (Å)
C1	-3.46	-1.25	0.98
C2	-2.57	-0.52	0.30
O3	-1.40	-0.94	0.60
C4	-0.36	-0.03	-0.28
O5	-0.70	0.83	-1.05
C6	1.05	-0.43	0.01
C7	2.04	0.36	-0.79
C8	2.63	1.58	-0.26
O9	3.37	0.35	-0.29
H10	-4.51	-1.04	0.86
H11	-3.14	-2.05	1.63
H12	-2.81	0.28	-0.37
H13	1.16	-1.50	-0.19
H14	1.24	-0.30	1.08
H15	1.97	0.26	-1.87
H16	2.34	1.92	0.73
H17	2.98	2.34	-0.94

C[S@](=O)CC[C@@H](Cl)c1ccncc1:

11.28 eV higher:
atom	x (Å)	y (Å)	z (Å)
C1	-2.35	-1.75	1.93
S2	-2.52	-1.12	0.22
O3	-1.48	-2.01	-0.61
C4	-1.39	0.35	0.61
C5	-1.30	1.37	-0.30
C6	-0.48	0.69	-1.46
Cl7	-0.34	1.95	-2.90
C8	0.90	0.40	-1.09
C9	1.56	-0.89	-0.70
C10	2.85	-1.12	-0.30
N11	3.55	-0.32	0.14
C12	3.01	1.16	0.04
C13	2.03	1.46	-0.72
H14	-2.75	-1.27	2.52
H15	-2.72	-2.75	2.00
H16	-1.17	-1.95	2.17
H17	-0.54	0.04	1.28
H18	-2.00	0.86	1.60
H19	-2.10	1.52	-0.86
H20	-1.06	2.21	-0.22
H21	-0.68	-0.07	-1.92
H22	0.97	-1.80	-1.02
H23	3.10	-2.08	0.00
H24	3.73	2.22	0.10
H25	1.45	2.51	-0.72

Relaxed:
atom	x (Å)	y (Å)	z (Å)
C1	-2.30	-1.85	1.98
S2	-2.45	-1.08	0.37
O3	-1.66	-1.91	-0.57
C4	-1.46	0.38	0.76
C5	-1.30	1.29	-0.44
C6	-0.36	0.74	-1.51
Cl7	-0.31	1.93	-2.86
C8	1.03	0.48	-0.99
C9	1.45	-0.83	-0.76
C10	2.71	-1.04	-0.22
N11	3.55	-0.06	0.11
C12	3.14	1.19	-0.11
C13	1.90	1.51	-0.65
H14	-2.77	-1.23	2.74
H15	-2.80	-2.81	1.92
H16	-1.24	-2.00	2.20
H17	-0.50	0.03	1.15
H18	-2.00	0.90	1.56
H19	-2.27	1.49	-0.90
H20	-0.90	2.25	-0.11
H21	-0.76	-0.18	-1.94
H22	0.79	-1.66	-0.99
H23	3.06	-2.05	-0.04
H24	3.83	1.98	0.15
H25	1.63	2.54	-0.83